## Heats of reaction, computed (gas phase, 298.15 K, ±2 to 5 kJ/mol)

reaction	type	reaction enthalpy (kJ/mol)	Gibbs energy of reaction (kJ/mol)	log10 K
NC(=O)CCCCCC(N)=O + chlorine, ClCl = NC(=O)CCC(Cl)CCC(N)=O + hydrogen chloride, Cl	chlorination of a saturated carbon	-132	-129	22.5
CCCNS(=O)(=O)CNC(C)=O + methane, C = propane, CCC + CNS(=O)(=O)CNC(C)=O	exchange of groups with methane	20	13	-2.2
O=C(CBr)c1ccccc1 + chlorine, ClCl = O=C(CBr)c1cccc(Cl)c1 + hydrogen chloride, Cl	chlorination of the aromatic ring	-120	-118	20.6
CC(C)C(C)(N)O = CC(C)=C(C)N + water, O	loss of water	51	-3	0.5
C#CCC(N)O + chlorine, ClCl = C#CCC(N)(O)Cl + hydrogen chloride, Cl	chlorination of a saturated carbon	-141	-138	24.2
CC(=O)OCOc1cccc(C=O)c1 + hydroxylamine, NO = CC(=O)OCOc1cccc(C=NO)c1 + water, O	oxime formation	-49	-43	7.5
CC(=O)Nc1ccccc1C(=O)Cc1ccc(C(C)C)cn1 + chlorine, ClCl = CC(=O)Nc1ccccc1C(=O)Cc1ccc(C(C)(C)Cl)cn1 + hydrogen chloride, Cl	chlorination of a saturated carbon	-128	-122	21.4
O=C1OCCC1c1ccncc1 + nitric acid, O[N+](=O)[O-] = O=C1OCCC1c1ccncc1[N+](=O)[O-] + water, O	nitration of the aromatic ring with nitric acid	-112	-105	18.3
O=CN(CF)Cc1ccccc1 + water, O = FCNCc1ccccc1 + formic acid, O=CO	hydrolysis of the C(=O)-N bond	23	18	-3.1
O=[N+]([O-])c1ccc(-c2ccnc([SiH3])n2)cc1 + nitric acid, O[N+](=O)[O-] = O=[N+]([O-])c1ccc(-c2cc([N+](=O)[O-])nc([SiH3])n2)cc1 + water, O	nitration of the aromatic ring with nitric acid	-110	-104	18.2
O=C(Nc1cccnc1)Nc1cnc(O)c(OC(F)(F)F)n1 + chlorine, ClCl = O=C(Nc1cnc(O)c(OC(F)(F)F)n1)Nc1cccnc1Cl + hydrogen chloride, Cl	chlorination of the aromatic ring	-127	-125	21.9